## Bond strengths of CN(C)C(=O)C[SiH3] (calculated, gas phase, 298.15 K, from a machine-learned potential, ±0.4 kcal/mol)

bond: radicals formed | bond dissociation enthalpy (kcal/mol)
- C-N: methyl radical ([CH3]) + C[N]C(=O)C[SiH3] | 88.1
- C-N: C[N]C + O=[C]C[SiH3] | 89.9
- C-C: CN(C)[C]=O + [CH2][SiH3] | 83.9
- C-Si: [CH2]C(=O)N(C)C + [SiH3] | 84.6
- C-H: [CH2]N(C)C(=O)C[SiH3] + hydrogen atom ([H]) | 92.6
- C-H: CN(C)C(=O)[CH][SiH3] + hydrogen atom ([H]) | 96.1
- Si-H: CN(C)C(=O)C[SiH2] + hydrogen atom ([H]) | 92.8